Proton affinities (calculated, gas phase, 298.15 K, machine-learned potential, ±2 kJ/mol)

CS(=O)(=O)CC(=O)OCC(F)(F)F:

ion formed: atom | proton affinity (kJ/mol)
CS(=O)(=[OH+])CC(=O)OCC(F)(F)F: O | 808.4
CS(=O)(=O)CC(=[OH+])OCC(F)(F)F: O | 805.4

CS(=O)(=O)CC(=O)OCC1CC1:

CS(=O)(=O)CC(=[OH+])OCC1CC1: O | 849.5
CS(=O)(=[OH+])CC(=O)OCC1CC1: O | 841.6
CS(=O)(=O)CC(=O)[OH+]CC1CC1: O | 801.7

CS(=O)(=O)CC(=O)OCCC(=O)O:

CS(=O)(=O)CC(=O)OCCC(O)=[OH+]: O | 875.4
CS(=O)(=O)CC(=[OH+])OCCC(=O)O: O | 852.9

CS(=O)(=O)CC(=O)OCCN:

CS(=O)(=O)CC(=O)OCC[NH3+]: N | 958.4

CS(=O)(=O)CC(=O)OCCO:

CS(=O)(=O)CC(=O)OCC[OH2+]: O | 853.3
CS(=O)(=[OH+])CC(=O)OCCO: O | 850.3
CS(=O)(=O)CC(=[OH+])OCCO: O | 838.0

CS(=O)(=O)CC(=O)OCO:

CS(=O)(=O)CC(=[OH+])OCO: O | 826.2
CS(=O)(=[OH+])CC(=O)OCO: O | 820.6